Computed tautomeric equilibria (isolated molecules, 298.15 K, machine-learned potential, ±1.2 kJ/mol)

| tautomer A | tautomer B | ΔH (A to B) (kJ/mol) | ΔG (A to B) (kJ/mol) |
| --- | --- | --- | --- |
| OC(=CCl)OCBr | O=C(CCl)OCBr | -86 | -87 |
| Clc1c[nH]nn1 | Clc1cn[nH]n1 | -15 | -15 |
| Clc1cnn[nH]1 | Clc1cn[nH]n1 | -21 | -21 |